## Proton affinities, calculated (isolated molecules, 298.15 K, machine-learned potential, ±0.5 kcal/mol)

### Nc1ccc(-n2ccc(=O)cc2)cc1

ion formed: atom | proton affinity (kcal/mol)
[NH3+]c1ccc(-n2ccc(=O)cc2)cc1: N | 202.7

### C=CC(N)C(=O)OCS

C=CC([NH3+])C(=O)OCS: N | 217.5
C=CC(N)C(=[OH+])OCS: O | 208.5
C=CC(N)C(=O)OC[SH2+]: S | 184.3

### NS(=O)(=O)Cc1cccc([N+](=O)[O-])n1

NS(=O)(=O)Cc1cccc([N+](=O)[O-])[nH+]1: N | 212.0

### O=C1CC(CO)CN1CO

OCC1CC(=[OH+])N(CO)C1: O | 219.9
O=C1CC(C[OH2+])CN1CO: O | 203.2

### COC(=O)c1ccccc1SC

COC(=[OH+])c1ccccc1SC: O | 215.0

### CC(=O)C(N)C(=O)OCC(C)(C)C

CC(=O)C([NH3+])C(=O)OCC(C)(C)C: N | 223.5
CC(=O)C(N)C(=[OH+])OCC(C)(C)C: O | 210.0

### SCC=CCc1ccccc1

[SH2+]CC=CCc1ccccc1: S | 193.8

### C=CC(F)OC=CS

C=CC(F)OC=C[SH2+]: S | 189.3
C=CC(F)[OH+]C=CS: O | 184.2

### O=CCO

OCC=[OH+]: O | 186.7
O=CC[OH2+]: O | 181.5

### CC(=O)C(N)C(=O)NCN

CC(=O)C(N)C(=O)NC[NH3+]: N | 221.4
CC(=O)C([NH3+])C(=O)NCN: N | 221.0
CC(=O)C(N)C(=[OH+])NCN: O | 219.4

### C[Si](C)(C)n1nccn1

C[Si](C)(C)n1ncc[nH+]1: N | 215.0

### C=CC(O)CC=O

C=CC([OH2+])CC=O: O | 200.6
C=CC(O)CC=[OH+]: O | 199.1